Enthalpies of isomers (calculated, gas phase, 298.15 K)

**C8H15F3N2O2S (±0.011 eV)**

isomer	relative enthalpy (eV)
CS(=O)(=O)[C@@]1(C(F)(F)F)CCC[C@H](NN)C1	0.003
CS(=O)(=O)[C@@]1(C(F)(F)F)CCC[C@@H](NN)C1	0.000

**C11H15F3O2S (±0.012 eV)**

isomer	relative enthalpy (eV)
CO[C@@]12S[C@@H]1[C@H]1CCCC[C@H]1[C@H]2OC(F)(F)F	0.047
CO[C@@]12S[C@@H]1[C@@H]1CCCC[C@@H]1[C@@H]2OC(F)(F)F	0.012
CO[C@@]12S[C@@H]1[C@@H]1CCCC[C@@H]1[C@H]2OC(F)(F)F	0.000

**C15H28 (±0.03 eV)**

isomer	relative enthalpy (eV)
CC(C)(C)[C@@H]1CCC[C@H]2CCCC[C@@H]2C1	0.000
CC(C)[C@@H]1CC[C@@H](C(C)C)[C@H](C2CC2)C1	0.884
CC[C@@]12CCCCC[C@@H]1[C@@H](C(C)C)CC2	0.223

**C19H25N3S (±0.014 eV)**

isomer	relative enthalpy (eV)
CS[C@@H]1[C@@H](CCCc2ccccc2)[C@@H]1N(C)c1ccnnc1C	0.069
CS[C@@H]1[C@@H](CCCc2ccccc2)[C@H]1N(C)c1ccnnc1C	0.000
CS[C@@H]1[C@H](CCCc2ccccc2)[C@H]1N(C)c1ccnnc1C	0.095
CS[C@@H]1[C@H](CCCc2ccccc2)[C@@H]1N(C)c1ccnnc1C	0.115

**C9H16O2S (±0.01 eV)**

isomer	relative enthalpy (eV)
C=C[C@@H](CO)C[C@H](C=C)[S@@](C)=O	0.006
C=C[C@@H](CO)C[C@H](C=C)[S@](C)=O	0.012
C=C[C@@H](CO)C[C@@H](C=C)[S@](C)=O	0.000
C=C[C@@H](CO)C[C@@H](C=C)[S@@](C)=O	0.081

**C7H9ClO2 (±0.02 eV)**

isomer	relative enthalpy (eV)
O=C(/C=C(\O)C1CC1)CCl	0.340
O=C1O[C@@H](C2CC2)C[C@@H]1Cl	0.000
O=C(O)[C@@H]1C[C@@H]1/C=C/CCl	0.093
C=C/C=C(\CCO)C(=O)Cl	0.317
O=C(O)C/C(=C\Cl)C1CC1	0.194
C=C[C@@H](O/C=C\Cl)[C@H]1CO1	2.425